Conformers (calculated, gas phase, atoms numbered as in the SMILES, hydrogens last, ±0.1 kcal/mol):

**C=C[C@H](Cl)O/C=C/Br**

conformer: shape | energy above the lowest (kcal/mol)
- 1: C1-C2-C3-Cl4 -112°; C2-C3-O5-C6 -165°; C3-O5-C6-C7 -7° | 0.00
- 2: C1-C2-C3-Cl4 125°; C2-C3-O5-C6 -165°; C3-O5-C6-C7 -7° | 0.13
- 3: C1-C2-C3-Cl4 -113°; C2-C3-O5-C6 -171°; C3-O5-C6-C7 164° | 0.75
- 4: C1-C2-C3-Cl4 125°; C2-C3-O5-C6 -170°; C3-O5-C6-C7 165° | 0.86
- 5: C1-C2-C3-Cl4 -7°; C2-C3-O5-C6 -162°; C3-O5-C6-C7 -7° | 0.93

**C=C[C@H](Cl)O/C=C\Br**

- 1: C1-C2-C3-Cl4 123°; C2-C3-O5-C6 -170°; C3-O5-C6-C7 172° | 0.00
- 2: C1-C2-C3-Cl4 -114°; C2-C3-O5-C6 -173°; C3-O5-C6-C7 162° | 0.38
- 3: C1-C2-C3-Cl4 -9°; C2-C3-O5-C6 57°; C3-O5-C6-C7 -163° | 1.04
- 4: C1-C2-C3-Cl4 -12°; C2-C3-O5-C6 -166°; C3-O5-C6-C7 177° | 1.13
- 5: C1-C2-C3-Cl4 -121°; C2-C3-O5-C6 -81°; C3-O5-C6-C7 162° | 3.21

**CC(=O)CC(=O)CCC(=O)Oc1ccccc1**

- 1: C1-C2-C4-C5 81°; C2-C4-C5-O6 -106°; C4-C5-C7-C8 -155°; C5-C7-C8-C9 62°; C7-C8-C9-O10 4° | 0.00
- 2: C1-C2-C4-C5 91°; C2-C4-C5-O6 -85°; C4-C5-C7-C8 -177°; C5-C7-C8-C9 -66°; C7-C8-C9-O10 -22° | 0.71
- 3: C1-C2-C4-C5 91°; C2-C4-C5-O6 -85°; C4-C5-C7-C8 -179°; C5-C7-C8-C9 -67°; C7-C8-C9-O10 -18° | 1.03
- 4: C1-C2-C4-C5 72°; C2-C4-C5-O6 -3°; C4-C5-C7-C8 141°; C5-C7-C8-C9 -63°; C7-C8-C9-O10 1° | 1.12
- 5: C1-C2-C4-C5 164°; C2-C4-C5-O6 -103°; C4-C5-C7-C8 179°; C5-C7-C8-C9 -63°; C7-C8-C9-O10 -28° | 1.23